Computed reaction enthalpies from bond strengths (gas phase, 298.15 K, bond dissociation enthalpies in kJ/mol, ±2 kJ/mol)

CC(C)(C)C(=CC1CO1)C1CC1 + N (ammonia) → NC(=CC1CO1)C1CC1 + CC(C)C (isobutane)
Broken: C-C in CC(C)(C)C(=CC1CO1)C1CC1 376.5, N-H in N (ammonia) 448.6
Formed: C-N in NC(=CC1CO1)C1CC1 422.8, C-H in CC(C)C (isobutane) 404.9
ΔH = 825.1 - 827.7 = -2.6 kJ/mol